**Effects of one substituent, computed (gas phase, 298.15 K, ±0.5 kcal/mol)**

Bond dissociation enthalpy:

{"substituent": "cyano", "molecule": "N#CCCCCON=O", "product": "N#CCCC[CH]ON=O + [H]", "bond_dissociation_enthalpy_kcal_per_mol": 96.2}
{"substituent": "methoxycarbonyl", "molecule": "COC(=O)CCCCON=O", "product": "COC(=O)CCC[CH]ON=O + [H]", "bond_dissociation_enthalpy_kcal_per_mol": 96.2}
{"substituent": "phenyl", "molecule": "O=NOCCCCc1ccccc1", "product": "O=NO[CH]CCCc1ccccc1 + [H]", "bond_dissociation_enthalpy_kcal_per_mol": 96.5}
{"substituent": "ethyl", "molecule": "CCCCCCON=O", "product": "CCCCC[CH]ON=O + [H]", "bond_dissociation_enthalpy_kcal_per_mol": 96.6}
{"substituent": "formyl", "molecule": "O=CCCCCON=O", "product": "O=CCCC[CH]ON=O + [H]", "bond_dissociation_enthalpy_kcal_per_mol": 96.9}
{"substituent": "acetamido", "molecule": "CC(=O)NCCCCON=O", "product": "CC(=O)NCCC[CH]ON=O + [H]", "bond_dissociation_enthalpy_kcal_per_mol": 97.0}

Deprotonation enthalpy:

{"substituent": "propynyl", "molecule": "CC#CNC(=S)NS", "product": "CC#C[N-]C(=S)NS", "deprotonation_enthalpy_kcal_per_mol": 331.0}
{"substituent": "phenyl", "molecule": "S=C(NS)Nc1ccccc1", "product": "S=C([N-]c1ccccc1)NS", "deprotonation_enthalpy_kcal_per_mol": 334.6}
{"substituent": "silyl", "molecule": "[SiH3]NC(=S)NS", "product": "[SiH3][N-]C(=S)NS", "deprotonation_enthalpy_kcal_per_mol": 338.9}
{"substituent": "methoxymethyl", "molecule": "COCNC(=S)NS", "product": "COC[N-]C(=S)NS", "deprotonation_enthalpy_kcal_per_mol": 339.7}
{"substituent": "aminomethyl", "molecule": "NCNC(=S)NS", "product": "NC[N-]C(=S)NS", "deprotonation_enthalpy_kcal_per_mol": 340.9}
{"substituent": "H", "molecule": "NC(=S)NS", "product": "[NH-]C(=S)NS", "deprotonation_enthalpy_kcal_per_mol": 343.2}

Esterification with methanol with CO:

{"substituent": "trifluoromethoxy", "molecule": "O=C(O)N(O)OC(F)(F)F", "product": "COC(=O)N(O)OC(F)(F)F + O", "reaction_enthalpy_kcal_per_mol": -6.1}
{"substituent": "4-methoxyphenyl", "molecule": "COc1ccc(N(O)C(=O)O)cc1", "product": "COC(=O)N(O)c1ccc(OC)cc1 + O", "reaction_enthalpy_kcal_per_mol": -5.5}
{"substituent": "mercapto", "molecule": "O=C(O)N(O)S", "product": "COC(=O)N(O)S + O", "reaction_enthalpy_kcal_per_mol": -4.9}
{"substituent": "H", "molecule": "O=C(O)NO", "product": "COC(=O)NO + O", "reaction_enthalpy_kcal_per_mol": -4.6}
{"substituent": "vinyl", "molecule": "C=CN(O)C(=O)O", "product": "C=CN(O)C(=O)OC + O", "reaction_enthalpy_kcal_per_mol": -4.5}
{"substituent": "dihydroxyboryl", "molecule": "O=C(O)N(O)B(O)O", "product": "COC(=O)N(O)B(O)O + O", "reaction_enthalpy_kcal_per_mol": -4.2}
{"substituent": "methylsulfinyl", "molecule": "CS(=O)N(O)C(=O)O", "product": "COC(=O)N(O)S(C)=O + O", "reaction_enthalpy_kcal_per_mol": -1.8}